# Geometry (computed, isolated molecules, Å, at the energy minimum)

## C#C/C(=N/O)c1nnn(C)n1, C5H5N5O

Rotational constants (GHz): 1.846, 0.877, 0.597

16
C#C/C(=N/O)c1nnn(C)n1 C5H5N5O
N -0.6150 -0.3740 0.2700
C 2.0994 -1.5890 2.3257
N -1.5657 0.1006 -0.5125
C -2.9523 -0.3016 -0.3976
H 2.2136 -2.2754 3.1274
N 0.1323 1.0989 -1.2162
N -1.1582 0.9770 -1.4058
H -3.0234 -1.3738 -0.5469
O 2.7500 1.5977 -1.1193
H -3.3160 -0.0390 0.5904
C 1.9891 -0.8065 1.4159
H 1.8188 1.6532 -1.4163
C 0.4530 0.2725 -0.1941
H -3.5038 0.2308 -1.1633
C 1.8076 0.1094 0.3339
N 2.8706 0.7193 -0.0914

## C#C/C(=N\O)c1nnn(C)n1, C5H5N5O

Rotational constants (GHz): 2.566, 0.693, 0.549

16
C#C/C(=N\O)c1nnn(C)n1 C5H5N5O
N -0.3450 1.8017 -1.1856
N 0.4176 -1.7374 1.4186
C 2.3996 -0.9469 0.3180
C 1.0040 -0.9217 0.6120
H 4.6150 -0.9820 -0.1608
N -1.1632 0.1257 0.0171
C 0.1663 0.0908 -0.0371
H -2.6665 2.5850 -1.5474
N -1.4175 1.2001 -0.7052
C -2.7583 1.6755 -0.9651
H 0.7436 -3.1752 2.5244
O 1.3084 -2.6450 1.9562
H -3.2561 1.8739 -0.0214
C 3.5774 -0.9680 0.0640
H -3.3063 0.9207 -1.5204
N 0.6810 1.1028 -0.7675

## OCc1cc(Br)no1, C4H4BrNO2

Rotational constants (GHz): 4.380, 0.619, 0.544

12
OCc1cc(Br)no1 C4H4BrNO2
C -1.3946 0.6647 -0.0536
H -2.2034 -0.0014 -0.3659
H -1.8234 2.1450 -1.2320
C 1.7094 -1.1782 0.3999
Br 3.4684 -1.7468 0.2030
N 0.9334 -1.7726 1.2642
C -0.1777 -0.1463 0.2116
H 1.4687 0.5154 -1.0691
O -1.0588 1.5930 -1.0635
C 1.0703 -0.1286 -0.3098
H -1.7012 1.1615 0.8707
O -0.2911 -1.1057 1.1445

## COC(=O)/C(=C\S[C@@H]1Cc2ncncc2S1)c1nnn[nH]1, C11H10N6O2S2

Rotational constants (GHz): 0.439, 0.146, 0.119

31
COC(=O)/C(=C\S[C@@H]1Cc2ncncc2S1)c1nnn[nH]1 C11H10N6O2S2
C 0.3019 -0.8894 -5.4238
N 4.0296 -0.3618 1.6662
H 2.3836 -0.0587 4.2381
N 2.7088 -0.1309 3.2873
C -1.5538 0.3113 -1.3569
C 0.5209 0.0599 2.0965
H -3.3415 0.4224 4.0526
H -0.1765 -1.3713 -1.3911
H -1.7613 -1.7349 -2.0721
N -0.2286 -1.4203 -4.3132
S -1.6931 0.3231 0.4444
C 1.9712 -0.1004 2.1696
O -1.5360 0.2371 3.1814
C -0.0336 0.1481 0.8655
S -0.5572 1.7152 -1.9949
H -2.5831 0.4701 -1.6802
H 0.6472 2.2757 -4.7953
O 0.2976 0.0957 4.4639
N 2.7860 -0.2455 1.1410
N 0.6223 0.3839 -5.6309
H 0.4877 -1.5738 -6.2395
H -2.0118 1.2076 4.9527
C -0.9961 -0.9665 -1.9897
C -0.1628 0.7984 -3.4371
C -0.4532 -0.5633 -3.3300
N 3.9980 -0.2960 2.9551
C 0.3888 1.2385 -4.6281
C -0.2199 0.1275 3.3671
C -2.3141 0.3332 4.3840
H 0.6557 0.1232 0.0284
H -2.1768 -0.5583 4.9889

## OCC/C(=C/[C@@H]1CCC[C@@H]2CSC[C@@H](CCO)[C@@H]21)c1ncccn1, C19H28N2O2S

Rotational constants (GHz): 0.292, 0.190, 0.174

52
OCC/C(=C/[C@@H]1CCC[C@@H]2CSC[C@@H](CCO)[C@@H]21)c1ncccn1 C19H28N2O2S
H 2.4325 3.5640 -0.8331
N -2.4640 -2.0788 0.7869
C -0.2229 3.1077 -0.3453
H -0.0312 2.8725 -2.4879
H 0.7920 0.5429 -2.6855
H -1.0831 1.1286 -1.9017
H -3.6092 -1.2568 -1.3393
H -1.2633 3.4354 -0.3756
H 0.4183 4.4551 -1.9018
C -1.0828 0.8363 -0.8567
H -2.5351 -2.4854 -3.0847
C 0.4752 3.3906 -1.6701
H 2.4596 -0.1931 2.3333
H 0.0378 -1.6370 -2.5817
H 2.4263 0.8723 -3.2609
H 1.8982 -2.6059 2.1382
H -2.7388 -2.3830 4.1231
C -2.1088 -0.7822 0.7693
H 0.4983 -0.8559 0.1010
H 3.1712 1.3573 -0.9726
C -2.6624 -0.8549 -1.7009
O -0.7674 -1.4903 -3.0916
C 1.9337 2.9590 -1.5965
H -2.8816 -0.1107 -2.4676
H -1.5753 -2.7193 -1.6224
C 1.4043 -0.3521 0.4493
C 1.3117 1.1352 0.0445
H -2.1015 0.0449 3.9096
C -1.9125 -0.1871 -0.5742
H 0.4801 -1.3598 4.2073
C 2.1135 1.4840 -1.2218
C -2.6748 -2.6353 1.9772
S 2.3497 -1.1594 -2.0262
H -2.9500 -3.6825 1.9753
C 1.4712 -0.4895 1.9711
C -1.8814 -1.9857 -2.3684
C 1.1476 -1.8882 2.4647
H 2.6372 -2.0992 0.0867
O 1.1405 -1.9754 3.8822
C -2.5579 -1.9256 3.1628
H 3.5192 -0.5804 0.0089
H -0.5276 1.5185 1.0557
N -1.9686 -0.0143 1.8612
C 1.8410 0.5561 -2.3983
C -0.1644 1.6225 0.0367
H 0.1843 -2.2090 2.0527
H 0.7480 0.2032 2.4134
H 0.2717 3.6879 0.4400
C -2.2010 -0.5921 3.0383
H 2.4459 3.1588 -2.5399
C 2.5688 -1.0592 -0.2306
H 1.7881 1.7156 0.8456